**Computed geometry (gas phase, Å, at the energy minimum)**

CC(=O)Nc1[nH]cc2nc(O)c(Cl)cc12, C9H8ClN3O2

23
CC(=O)Nc1[nH]cc2nc(O)c(Cl)cc12 C9H8ClN3O2
N 0.8595 -0.7759 1.3293
H 2.2990 -1.4515 4.1087
H 2.8078 -1.9357 2.4767
C 0.8043 -1.1043 2.6507
C -0.1700 0.2837 -0.7065
C 0.6824 0.1054 -1.8200
C -1.4074 0.9908 -0.8898
H -2.1769 2.2374 -4.1792
H 1.6644 -1.0589 0.8007
O -0.1395 -0.7910 3.3618
C 1.9728 -1.8957 3.1725
C -2.0589 1.0323 0.3252
C -0.9881 1.3211 -3.0925
O -1.3225 1.8074 -4.3021
H -2.9988 1.4612 0.6152
Cl 1.2346 0.4579 -4.4288
N -1.2548 0.3763 1.2258
H 1.6281 -0.4163 -1.7632
H -1.4200 0.2141 2.2085
H 1.6359 -2.9092 3.3818
N -1.7971 1.5041 -2.0981
C 0.2711 0.6237 -3.0100
C -0.1259 -0.0770 0.6334

Rotational constants (GHz): 1.187, 0.279, 0.226

CC(=O)Nc1[nH]ccc1C#C[C@@]12CCOC[C@@H]1NCO2, C14H17N3O3

37
CC(=O)Nc1[nH]ccc1C#C[C@@]12CCOC[C@@H]1NCO2 C14H17N3O3
C 1.8496 1.8658 4.1941
H -1.9394 2.0538 -3.5031
O -0.8573 2.0766 -0.9894
C 0.5151 0.9316 -2.6170
H 1.6698 2.4033 3.2663
C 0.0241 -1.0063 0.2891
H 2.8461 2.0930 4.5624
H -2.6311 0.0492 -1.5125
C -0.6088 0.7969 -1.5795
H -2.7395 -0.5803 -3.9751
C 0.4115 -1.8562 1.3539
H -2.8566 2.5275 -0.7870
H -0.0088 -3.9715 0.7514
H -1.9335 3.6246 -1.8500
C 0.8635 -3.5925 2.7199
C 0.9508 -1.3801 2.5339
H 0.9117 0.6196 2.1720
H 0.6319 -1.1657 -3.1377
H 1.2301 -0.0662 -4.3938
N -2.4481 1.7606 -2.6762
C -1.8180 -0.5449 -3.3982
H 1.4771 0.9683 -2.1062
H -1.6279 -1.5365 -2.9718
O 2.0724 -0.4021 4.9232
C -1.9529 0.4528 -2.2678
C 1.7257 0.3737 4.0440
N 1.2207 -2.4237 3.3524
H 0.9995 -4.5421 3.2028
H 1.1325 2.1974 4.9425
H 1.6277 -2.2884 4.2641
C 0.3590 -3.2783 1.4865
C 0.4705 -0.1976 -3.6271
C -2.0850 2.5892 -1.5554
O -0.7818 -0.2029 -4.2963
C -0.2658 -0.1728 -0.5411
H 0.3792 1.8776 -3.1423
N 1.1862 -0.0534 2.8691

Rotational constants (GHz): 0.604, 0.168, 0.144

CC(=O)Nc1[nH]ccc1C#C[C@@]12CCOC[C@H]1NCO2, C14H17N3O3

37
CC(=O)Nc1[nH]ccc1C#C[C@@]12CCOC[C@H]1NCO2 C14H17N3O3
H -0.8927 2.1795 -3.8621
H 0.1095 -1.9791 2.1272
C 1.6665 -1.5063 -0.5640
H 3.6304 -2.3369 -0.5001
H -1.1926 0.1740 0.6298
H -3.1079 3.4950 -3.0183
H 3.2423 0.6457 -1.0949
H 2.2608 -2.0119 1.3905
C 1.6026 -1.2620 0.9408
C -2.6638 0.3726 2.6950
H -3.5685 2.6720 -0.6271
C 3.1172 -1.5073 -0.9861
C 2.1789 0.0940 1.2809
H -0.4150 -3.5411 0.6147
C 3.7054 -0.1673 -0.5270
C -1.9044 1.4605 -0.8108
N -2.8123 2.3752 -1.2238
O -3.7640 1.9170 1.2392
H 2.1912 0.2832 2.3523
C -0.9885 1.2487 -1.8280
C -0.1532 -2.5806 0.1764
C -2.8496 1.1194 1.4017
C 0.0716 0.3309 -1.6571
H 3.2194 -1.6068 -2.0662
C -1.3836 2.0929 -2.9096
H -1.8848 -0.3823 2.6302
H -3.6101 -0.0875 2.9674
N 0.1906 -1.5580 1.2112
C -2.5034 2.7694 -2.5067
H 1.6254 0.8937 0.7788
N -1.9252 0.8540 0.4388
O 1.0005 -2.7688 -0.6334
H -0.9751 -2.2062 -0.4356
H 4.7783 -0.1456 -0.6995
H -2.4071 1.0908 3.4717
O 3.5394 0.0680 0.8665
C 0.8715 -0.4887 -1.2629

Rotational constants (GHz): 0.536, 0.239, 0.202